## Calculated geometry and vibrations of CO[C@@H](CC=O)C[Si](C)(C)C, C8H18O2Si (gas phase, Å, at the energy minimum)

29
C8H18O2Si
C 1.7374 -1.1190 -1.9687
O 0.9465 -0.0904 -1.4192
C 1.2153 0.1618 -0.0437
C 2.4896 0.9831 0.1033
C 3.0028 1.0895 1.5106
O 2.5482 0.4916 2.4564
C 0.0003 0.8699 0.5290
Si -1.6269 -0.0375 0.2405
C -2.3208 0.3421 -1.4498
C -1.3468 -1.8775 0.4236
C -2.8432 0.5357 1.5411
H 1.6274 -2.0456 -1.3967
H 2.7979 -0.8547 -2.0028
H 1.3890 -1.2812 -2.9849
H 1.3534 -0.7959 0.4717
H 2.3360 1.9922 -0.2893
H 3.3092 0.5565 -0.4847
H 3.8715 1.7594 1.6440
H 0.1507 0.9973 1.6035
H -0.0646 1.8729 0.0940
H -3.2698 -0.1729 -1.6086
H -1.6230 0.0344 -2.2274
H -2.5012 1.4121 -1.5654
H -2.2886 -2.4214 0.3342
H -0.6739 -2.2515 -0.3493
H -0.9149 -2.1205 1.3958
H -2.9975 1.6148 1.4897
H -3.8143 0.0565 1.4075
H -2.4896 0.2984 2.5456

Harmonic vibrations (cm^-1): 36, 58, 72, 92, 109, 136, 144, 153, 159, 171, 177, 195, 210, 218, 235, 254, 292, 351, 434, 496, 612, 675, 680, 685, 694, 703, 710, 744, 779, 803, 859, 864, 883, 917, 956, 984, 1073, 1115, 1154, 1172, 1184, 1213, 1256, 1272, 1283, 1285, 1292, 1326, 1390, 1399, 1422, 1447, 1454, 1457, 1462, 1463, 1469, 1473, 1479, 1482, 1503, 1517, 1777, 2923, 2997, 3005, 3021, 3024, 3025, 3026, 3028, 3054, 3067, 3084, 3104, 3106, 3107, 3109, 3112, 3128, 3136
Zero-point energy: 155.0 kcal/mol
Entropy at 298.15 K (vibrations below 60 cm^-1 counted as 60): 529.4 J/(mol K)
Rotational constants (GHz): 1.188, 0.608, 0.483